## Calculated enthalpies of homolysis of O=C(Cl)C=CCO (gas phase, 298.15 K, ±0.019 eV)

| bond | radicals formed | enthalpy of homolysis (eV) |
| --- | --- | --- |
| C-H | O=C(Cl)[C]=CCO + hydrogen atom ([H]) | 4.914 |
| C-H | O=C(Cl)C=[C]CO + hydrogen atom ([H]) | 4.726 |
| O-H | [O]CC=CC(=O)Cl + hydrogen atom ([H]) | 4.598 |
| C-C | [CH]=CC(=O)Cl + [CH2]O | 4.320 |
| C-C | O=[C]Cl + [CH]=CCO | 4.309 |
| C-Cl | O=[C]C=CCO + chlorine atom ([Cl]) | 3.638 |
| C-O | [CH2]C=CC(=O)Cl + hydroxyl radical ([OH]) | 3.343 |
| C-H | O=C(Cl)C=C[CH]O + hydrogen atom ([H]) | 3.299 |